Molecules relaxed and distorted, calculated positions (Å). Atoms in the order of the SMILES, hydrogens last

Fc1ccnc(-c2ccncc2)n1

Relaxed:
atom x y z
F1 3.933 0.015 -0.276
C2 2.738 0.586 -0.318
C3 2.649 1.938 -0.614
C4 1.361 2.437 -0.634
N5 0.286 1.682 -0.391
C6 0.510 0.398 -0.120
C7 -0.663 -0.463 0.152
C8 -0.508 -1.816 0.441
C9 -1.643 -2.578 0.683
N10 -2.887 -2.093 0.657
C11 -3.019 -0.792 0.381
C12 -1.953 0.058 0.123
N13 1.718 -0.190 -0.074
H14 3.522 2.539 -0.808
H15 1.176 3.479 -0.854
H16 0.476 -2.259 0.473
H17 -1.551 -3.632 0.908
H18 -4.032 -0.412 0.366
H19 -2.113 1.103 -0.096

9.555 eV higher:
atom x y z
F1 3.908 -0.004 -0.136
C2 2.757 0.497 -0.238
C3 2.632 1.941 -0.456
C4 1.444 2.468 -0.525
N5 0.233 1.802 -0.219
C6 0.421 0.351 -0.174
C7 -0.899 -0.559 0.208
C8 -0.329 -1.718 0.373
C9 -1.639 -2.613 0.728
N10 -2.848 -1.935 0.701
C11 -3.092 -0.633 0.444
C12 -1.816 0.150 0.177
N13 1.611 -0.268 0.072
H14 3.608 2.515 -0.800
H15 1.127 3.639 -0.985
H16 0.447 -2.106 0.430
H17 -1.514 -3.714 0.901
H18 -4.016 -0.407 0.284
H19 -2.172 1.016 -0.305

COC(=O)[C@@H]1O[C@H]1C=O

Relaxed:
atom x y z
C1 -2.197 1.760 0.912
O2 -1.412 0.559 0.856
C3 -0.174 0.733 0.383
O4 0.292 1.783 0.036
C5 0.547 -0.580 0.324
O6 1.949 -0.511 0.475
C7 1.446 -0.798 -0.824
C8 1.656 -2.199 -1.282
O9 1.682 -2.514 -2.445
H10 -3.159 1.459 1.307
H11 -2.302 2.182 -0.083
H12 -1.719 2.485 1.563
H13 0.060 -1.420 0.802
H14 1.551 -0.007 -1.556
H15 1.781 -2.933 -0.467

0.299 eV higher:
atom x y z
C1 -2.197 1.760 0.912
O2 -1.412 0.559 0.856
C3 -0.174 0.733 0.383
O4 0.292 1.783 0.036
C5 0.547 -0.580 0.324
O6 1.949 -0.511 0.475
C7 1.446 -0.798 -0.824
C8 1.666 -2.258 -1.217
O9 1.682 -2.514 -2.445
H10 -3.159 1.459 1.307
H11 -2.302 2.182 -0.083
H12 -1.719 2.485 1.563
H13 0.060 -1.420 0.802
H14 1.551 -0.007 -1.556
H15 1.781 -2.933 -0.467

CCC[C@@](O)(OC)c1ccc(F)cc1

Relaxed:
atom x y z
C1 2.503 2.483 -0.957
C2 1.724 1.452 -0.153
C3 0.223 1.669 -0.269
C4 -0.619 0.701 0.556
O5 -0.333 0.824 1.930
O6 -1.954 1.075 0.290
C7 -2.935 0.308 0.975
C8 -0.356 -0.741 0.166
C9 0.346 -1.613 0.991
C10 0.611 -2.917 0.581
C11 0.162 -3.324 -0.660
F12 0.416 -4.581 -1.063
C13 -0.543 -2.484 -1.503
C14 -0.798 -1.186 -1.080
H15 2.301 3.493 -0.600
H16 2.228 2.444 -2.011
H17 3.576 2.312 -0.885
H18 2.019 1.496 0.896
H19 1.973 0.448 -0.504
H20 -0.041 2.681 0.053
H21 -0.090 1.583 -1.311
H22 -0.424 1.756 2.149
H23 -3.893 0.744 0.713
H24 -2.913 -0.736 0.658
H25 -2.791 0.355 2.052
H26 0.688 -1.271 1.955
H27 1.156 -3.608 1.207
H28 -0.881 -2.845 -2.463
H29 -1.356 -0.513 -1.715

1.792 eV higher:
atom x y z
C1 2.503 2.483 -0.957
C2 1.724 1.452 -0.153
C3 0.223 1.669 -0.269
C4 -0.619 0.701 0.556
O5 -0.333 0.824 1.930
O6 -1.954 1.075 0.290
C7 -2.935 0.308 0.975
C8 -0.356 -0.741 0.166
C9 0.346 -1.613 0.991
C10 0.611 -2.917 0.581
C11 0.111 -3.073 -0.579
F12 0.416 -4.581 -1.063
C13 -0.543 -2.484 -1.503
C14 -0.798 -1.186 -1.080
H15 2.301 3.493 -0.600
H16 2.228 2.444 -2.011
H17 3.576 2.312 -0.885
H18 2.019 1.496 0.896
H19 1.973 0.448 -0.504
H20 -0.041 2.681 0.053
H21 -0.090 1.583 -1.311
H22 -0.424 1.756 2.149
H23 -3.893 0.744 0.713
H24 -2.913 -0.736 0.658
H25 -2.791 0.355 2.052
H26 0.688 -1.271 1.955
H27 1.156 -3.608 1.207
H28 -0.881 -2.845 -2.463
H29 -1.356 -0.513 -1.715

O=C(Cc1ccccc1)[C@@H](O)[C@H]1CO1

Relaxed:
atom x y z
O1 2.598 0.723 -1.286
C2 1.577 0.235 -0.854
C3 1.496 -0.393 0.517
C4 0.365 0.167 1.344
C5 0.312 1.537 1.608
C6 -0.731 2.074 2.354
C7 -1.733 1.244 2.849
C8 -1.684 -0.121 2.596
C9 -0.641 -0.655 1.846
C10 0.328 0.242 -1.735
O11 0.649 0.758 -2.992
C12 -0.244 -1.156 -1.812
C13 -0.441 -1.824 -3.092
O14 0.663 -2.171 -2.245
H15 2.459 -0.229 1.001
H16 1.365 -1.468 0.379
H17 1.091 2.184 1.228
H18 -0.759 3.136 2.551
H19 -2.543 1.660 3.430
H20 -2.456 -0.772 2.983
H21 -0.604 -1.720 1.655
H22 -0.420 0.876 -1.243
H23 1.586 0.995 -2.943
H24 -0.865 -1.444 -0.969
H25 -1.202 -2.589 -3.177
H26 -0.168 -1.290 -3.991

1.642 eV higher:
atom x y z
O1 2.579 0.707 -1.287
C2 1.625 0.243 -0.923
C3 1.490 -0.363 0.523
C4 0.371 0.108 1.334
C5 0.257 1.532 1.602
C6 -0.761 2.089 2.303
C7 -1.724 1.238 2.890
C8 -1.715 -0.083 2.601
C9 -0.702 -0.612 1.921
C10 0.366 0.272 -1.739
O11 0.645 0.788 -3.005
C12 -0.325 -1.174 -1.851
C13 -0.459 -1.899 -3.104
O14 0.676 -2.127 -2.215
H15 2.412 -0.238 1.009
H16 1.345 -1.454 0.287
H17 1.058 2.142 1.162
H18 -0.768 3.112 2.596
H19 -2.614 1.632 3.448
H20 -2.460 -0.779 3.094
H21 -0.615 -1.683 1.706
H22 -0.436 0.858 -1.214
H23 1.517 0.960 -2.934
H24 -0.885 -1.410 -0.959
H25 -1.238 -2.583 -3.217
H26 -0.153 -1.349 -3.967

COP(=O)(OC)OC/C=C\CSC

Relaxed:
atom x y z
C1 -0.194 2.688 -1.729
O2 -1.062 1.698 -1.164
P3 -0.758 1.084 0.247
O4 -1.713 0.055 0.633
O5 -0.663 2.300 1.255
C6 -1.884 2.792 1.825
O7 0.747 0.654 0.118
C8 1.304 -0.215 1.140
C9 2.208 -1.208 0.490
C10 1.881 -2.475 0.215
C11 0.555 -3.127 0.424
S12 -0.147 -3.678 -1.157
C13 -0.544 -2.074 -1.873
H14 -0.065 3.518 -1.038
H15 0.772 2.247 -1.959
H16 -0.674 3.031 -2.638
H17 -1.601 3.530 2.568
H18 -2.433 1.976 2.287
H19 -2.500 3.257 1.057
H20 0.487 -0.698 1.670
H21 1.852 0.419 1.834
H22 3.197 -0.856 0.225
H23 2.626 -3.103 -0.260
H24 -0.169 -2.483 0.919
H25 0.664 -4.040 1.011
H26 -0.944 -2.269 -2.866
H27 0.349 -1.459 -1.963
H28 -1.291 -1.562 -1.271

11.306 eV higher:
atom x y z
C1 -0.249 2.598 -1.836
O2 -1.012 1.744 -1.026
P3 -0.673 1.125 0.123
O4 -1.537 -0.008 0.473
O5 -0.714 2.436 1.090
C6 -1.921 2.809 1.880
O7 0.717 0.527 0.147
C8 1.135 -0.322 1.015
C9 2.316 -1.119 0.374
C10 1.863 -2.493 0.201
C11 0.456 -3.123 0.317
S12 -0.189 -3.548 -1.134
C13 -0.528 -1.940 -1.963
H14 0.062 3.510 -1.035
H15 0.797 2.191 -2.004
H16 -0.497 3.122 -2.578
H17 -1.618 3.560 2.563
H18 -2.247 2.049 2.317
H19 -2.528 3.322 0.912
H20 0.496 -0.767 1.603
H21 1.772 0.511 1.742
H22 3.117 -1.075 0.142
H23 2.628 -3.221 -0.389
H24 -0.137 -2.511 0.840
H25 0.687 -3.819 0.850
H26 -0.877 -2.275 -2.994
H27 0.403 -1.448 -2.115
H28 -1.318 -1.870 -1.214

OC/C(O)=C\Cc1ccccc1

3.175 eV higher:
atom x y z
O1 -0.479 1.042 3.204
C2 -0.773 2.044 2.228
C3 -1.589 1.280 1.137
O4 -2.952 1.085 1.775
C5 -1.434 0.973 -0.114
C6 -0.091 1.189 -0.842
C7 0.549 -0.080 -0.988
C8 0.855 -0.588 -2.357
C9 1.608 -1.782 -2.502
C10 1.969 -2.592 -1.442
C11 1.655 -2.134 -0.198
C12 0.920 -1.031 -0.042
H13 -1.186 0.786 3.531
H14 0.173 2.218 1.657
H15 -1.299 2.958 2.562
H16 -3.395 0.483 1.205
H17 -2.170 0.508 -0.677
H18 -0.250 1.603 -1.880
H19 0.516 1.877 -0.296
H20 0.674 0.010 -3.178
H21 1.780 -2.242 -3.433
H22 2.385 -3.612 -1.422
H23 1.743 -2.768 0.767
H24 0.518 -0.582 1.110

Relaxed:
atom x y z
O1 -0.393 1.047 3.179
C2 -0.729 1.940 2.126
C3 -1.670 1.301 1.158
O4 -2.859 1.045 1.801
C5 -1.441 0.971 -0.115
C6 -0.143 1.132 -0.848
C7 0.574 -0.188 -1.034
C8 0.935 -0.636 -2.303
C9 1.604 -1.846 -2.467
C10 1.922 -2.619 -1.359
C11 1.565 -2.180 -0.087
C12 0.894 -0.975 0.074
H13 -1.220 0.739 3.558
H14 0.203 2.216 1.645
H15 -1.195 2.846 2.525
H16 -3.422 0.523 1.223
H17 -2.238 0.478 -0.663
H18 -0.328 1.572 -1.829
H19 0.512 1.823 -0.318
H20 0.692 -0.033 -3.169
H21 1.875 -2.181 -3.458
H22 2.441 -3.560 -1.483
H23 1.810 -2.777 0.780
H24 0.610 -0.642 1.065